Computed geometry (gas phase, Å, at the energy minimum):

O=C(O)N1C[C@@H](Cl)CC1=O, C5H6ClNO3

16
C5H6ClNO3
O 2.442 0.866 -1.351
C 1.881 -0.128 -0.990
O 2.322 -1.358 -1.182
N 0.653 -0.046 -0.299
C 0.054 1.250 -0.007
C -1.370 0.877 0.401
Cl -2.426 0.837 -1.042
C -1.234 -0.526 0.974
C -0.051 -1.099 0.230
O 0.259 -2.272 0.129
H 1.690 -1.996 -0.781
H 0.580 1.735 0.817
H 0.094 1.894 -0.878
H -1.810 1.593 1.085
H -2.117 -1.146 0.861
H -0.966 -0.481 2.032

Rotational constants (GHz): 1.926, 0.847, 0.692

O=C1C[C@@H](Br)CN1CO, C5H8BrNO2

17
C5H8BrNO2
O -1.219 1.912 0.152
C -0.862 0.753 0.078
C -1.656 -0.483 0.459
C -0.797 -1.638 -0.035
Br -1.318 -2.136 -1.849
C 0.617 -1.060 -0.042
N 0.380 0.343 -0.317
C 1.424 1.319 -0.479
O 1.875 1.842 0.747
H -1.724 -0.503 1.549
H -2.661 -0.459 0.052
H -0.884 -2.547 0.547
H 1.081 -1.201 0.941
H 1.252 -1.511 -0.801
H 1.036 2.108 -1.121
H 2.276 0.840 -0.953
H 1.180 2.423 1.070

Rotational constants (GHz): 2.477, 0.614, 0.561

O=C1C[C@@H](Br)CN1Cc1ccccc1, C11H12BrNO

26
C11H12BrNO
O -3.118 0.887 0.299
C -2.449 -0.110 0.474
C -2.922 -1.553 0.398
C -1.634 -2.353 0.289
Br -1.149 -2.575 -1.590
C -0.600 -1.475 0.990
N -1.127 -0.142 0.803
C -0.343 1.048 1.036
C 0.844 1.134 0.109
C 0.664 0.997 -1.268
C 1.751 1.077 -2.128
C 3.030 1.295 -1.622
C 3.215 1.431 -0.252
C 2.124 1.346 0.609
H -3.431 -1.787 1.337
H -3.617 -1.703 -0.420
H -1.687 -3.358 0.689
H -0.547 -1.734 2.054
H 0.395 -1.568 0.558
H -1.022 1.886 0.881
H -0.002 1.073 2.074
H -0.329 0.821 -1.660
H 1.601 0.969 -3.193
H 3.875 1.355 -2.292
H 4.206 1.595 0.148
H 2.271 1.445 1.677

Rotational constants (GHz): 0.770, 0.368, 0.289